Deprotonation enthalpies (calculated, gas phase, 298.15 K, from a machine-learned potential, ±0.02 eV)

CCC(C)CC(N)=O

| ion formed | atom | deprotonation enthalpy (eV) |
| --- | --- | --- |
| CCC(C)CC([NH-])=O | N | 15.598 |
| CCC(C)[CH-]C(N)=O | C | 16.215 |

C#Cc1ncco1

| ion formed | atom | deprotonation enthalpy (eV) |
| --- | --- | --- |
| [C-]#Cc1ncco1 | C | 15.724 |

O=C(O)CCCCCS

| ion formed | atom | deprotonation enthalpy (eV) |
| --- | --- | --- |
| O=C([O-])CCCCCS | O | 14.812 |
| O=C(O)CCCCC[S-] | S | 15.231 |
| O=C(O)[CH-]CCCCS | C | 15.834 |

CCc1cscc1O

| ion formed | atom | deprotonation enthalpy (eV) |
| --- | --- | --- |
| CCc1cscc1[O-] | O | 15.107 |